**Weakest bonds, computed (isolated molecules, 298.15 K, from a machine-learned potential, ±0.02 eV)**

| molecule | weakest bond | bond dissociation enthalpy (eV) |
| --- | --- | --- |
| COOC(=O)COC(C)=O | O-O | 1.656 |